## Proton affinities of O=C(C=C[SiH3])OCc1ccc([N+](=O)[O-])cc1 (calculated, isolated molecules, 298.15 K, ±3 kJ/mol)

{"ion_formed": "O=[N+]([O-])c1ccc(COC(=[OH+])C=C[SiH3])cc1", "atom": "O", "proton_affinity_kj_per_mol": 820.8}
{"ion_formed": "O=C(C=C[SiH3])[OH+]Cc1ccc([N+](=O)[O-])cc1", "atom": "O", "proton_affinity_kj_per_mol": 744.7}